# Bond lengths and angles of CN(C)c1nnc(Br)[nH]1 (calculated, isolated molecules, atoms numbered as in the SMILES, hydrogens last)

bond: length (Å)
- C1-N2: 1.454
- N2-C3: 1.456
- N2-C4: 1.375
- C4:N5: 1.310
- N5:N6: 1.397
- N6:C7: 1.291
- C7-Br8: 1.855
- C7:N9: 1.368
- N9:C4: 1.368

angle: value (degrees)
- C1-N2-C3: 113.6
- C1-N2-C4: 115.8
- C3-N2-C4: 113.4
- N2-C4-N5: 126.1
- N2-C4-N9: 123.4
- N5-C4-N9: 110.4
- C4-N5-N6: 107.3
- N5-N6-C7: 106.5
- N6-C7-Br8: 126.4
- N6-C7-N9: 111.9
- Br8-C7-N9: 121.7
- C7-N9-C4: 103.8